## Proton affinity by substituent, computed (isolated molecules, 298.15 K, machine-learned potential, ±2 kJ/mol)

substituent	molecule	product	proton affinity (kJ/mol)
2-oxopropyl	CC(=O)Cc1cc(CF)n[nH]1	CC(=O)Cc1cc(CF)[nH+][nH]1	934
4-chlorophenyl	FCc1cc(-c2ccc(Cl)cc2)[nH]n1	FCc1cc(-c2ccc(Cl)cc2)[nH][nH+]1	910
H	FCc1cc[nH]n1	FCc1cc[nH][nH+]1	896
aminomethyl	NCc1cc(CF)n[nH]1	NCc1cc(CF)[nH+][nH]1	932
4-nitrophenyl	O=[N+]([O-])c1ccc(-c2cc(CF)n[nH]2)cc1	O=[N+]([O-])c1ccc(-c2cc(CF)[nH+][nH]2)cc1	889
amino	Nc1cc(CF)n[nH]1	Nc1cc(CF)[nH+][nH]1	930
nitro	O=[N+]([O-])c1cc(CF)n[nH]1	O=[N+]([O-])c1cc(CF)[nH+][nH]1	833